Interaction energies, calculated (isolated molecules, molecules kept rigid in the shapes that they have in contact, zero with the same shapes far apart, ±0.1 kcal/mol)

**FC(F)/C=C/S and c1ccncc1 (pyridine), S···N**

| distance (Å) | energy (kcal/mol) |
| --- | --- |
| 3.04 | -3.7 |
| 3.24 | -5.9 |
| 3.44 | -6.4 |
| 3.64 | -6.1 |
| 3.84 | -5.5 |
| 4.14 | -4.4 |
| 4.44 | -3.4 |
| 4.94 | -2.2 |
| 5.44 | -1.4 |
| 6.44 | -0.7 |
| 7.44 | -0.4 |
| 9.44 | -0.1 |

**C#C[C@@H](Cl)CO and Clc1ccccc1 (chlorobenzene), H···Cl**

| distance (Å) | energy (kcal/mol) |
| --- | --- |
| 2.11 | -3.3 |
| 2.31 | -6.3 |
| 2.51 | -6.9 |
| 2.71 | -6.6 |
| 2.91 | -5.8 |
| 3.21 | -4.5 |
| 3.51 | -3.4 |
| 4.01 | -2.2 |
| 4.51 | -1.4 |
| 5.51 | -0.6 |
| 6.51 | -0.3 |
| 8.51 | -0.1 |